Calculated reaction energies (isolated molecules, 298.15 K, machine-learned potential, ±3 kJ/mol)

| reaction | type | reaction enthalpy (kJ/mol) | Gibbs energy of reaction (kJ/mol) |
| --- | --- | --- | --- |
| O=C(O)CC(=O)C(=O)C(=O)O + [H][H] ⇌ O=C(O)CC(O)C(=O)C(=O)O | hydrogenation of the C=O bond | -109.0 | -70.3 |
| O=C(O)CC(=O)C(=O)C(=O)O + CN ⇌ CNC(=O)CC(=O)C(=O)C(=O)O + O | condensation of the acid with methylamine | -38.0 | -35.4 |
| O=C(O)CC(=O)C(=O)C(=O)O + ClCl ⇌ O=C(O)C(=O)C(=O)C(Cl)C(=O)O + Cl | chlorination of a saturated carbon | -84.2 | -80.3 |
| O=C(O)CC(=O)C(=O)C(=O)O + CO ⇌ COC(O)(CC(=O)O)C(=O)C(=O)O | addition of methanol to the carbonyl group | -68.7 | -12.1 |